# Computed geometry (isolated molecules, Å, at the energy minimum)

## CC[Si](C)(C)c1cccnc1, C9H15NSi

26
CC[Si](C)(C)c1cccnc1
C -0.0054 0.5345 -0.7996
C 1.7936 -1.4197 1.4568
C 0.0335 -0.2236 -1.9755
N 1.0018 2.3921 -1.9980
C -0.5717 1.1085 2.1436
H 0.1732 -2.4385 0.4487
H 1.9508 -0.7039 2.2642
H 0.4598 1.4186 2.3142
H 0.5014 2.4773 -0.0165
H -3.0810 0.2105 0.2453
H 1.4280 2.1007 -3.9860
C 0.3033 -1.6950 1.2412
H -0.3378 -1.2419 -1.9852
Si -0.6958 -0.1749 0.7939
H -2.5667 -1.3876 -0.2895
H -0.9575 0.7069 3.0820
H -0.1322 -2.1406 2.1407
H -2.9094 -1.1004 1.4155
C 0.4992 1.8356 -0.8901
H 2.3366 -2.3285 1.7139
C 1.0191 1.6373 -3.0972
H 0.5904 -0.2343 -4.0595
C -2.4786 -0.6572 0.5164
H -1.1533 1.9987 1.9006
H 2.2491 -1.0035 0.5580
C 0.5495 0.3288 -3.1380

Rotational constants (GHz): 1.445, 0.621, 0.604

## Cl[C@@]12CC[C@H]1COC2, C6H9ClO

17
Cl[C@@]12CC[C@H]1COC2
H -2.2603 -0.6797 -1.2917
H 2.5142 0.3237 0.6591
H 1.5848 -1.4603 -0.8825
C -0.2019 -0.1543 -0.7208
H -1.4957 -1.8147 -0.1438
H -0.4079 0.8352 -1.1432
H -1.0877 0.7335 2.3197
C -0.9645 0.8124 1.2436
H 1.5767 -0.1663 -2.1108
O -2.0322 0.0587 0.6153
C -1.5505 -0.7784 -0.4743
H -1.0176 1.8583 0.9317
C 1.6326 0.5329 0.0621
H 1.6349 1.5679 -0.2768
C 0.2688 0.1485 0.6880
Cl 0.5358 -1.3712 1.6317
C 1.2704 -0.4462 -1.1074

Rotational constants (GHz): 2.337, 1.898, 1.482